# Tautomeric equilibria, computed (isolated molecules, 298.15 K, ±1.2 to 3 kJ/mol)

{"tautomer_a": "CCC(=O)CF", "tautomer_b": "CCC(O)=CF", "delta_h_a_to_b_kj_per_mol": 40.5, "delta_g_a_to_b_kj_per_mol": 43.2, "b_at_equilibrium": "<1"}
{"tautomer_a": "CCC(=O)CF", "tautomer_b": "CC=C(O)CF", "delta_h_a_to_b_kj_per_mol": 44.1, "delta_g_a_to_b_kj_per_mol": 43.4, "b_at_equilibrium": "<1"}
{"tautomer_a": "C#Cc1ccc(C(N)C(=O)OC)c(B(O)O)c1", "tautomer_b": "C#Cc1ccc(C(N)=C(O)OC)c(B(O)O)c1", "delta_h_a_to_b_kj_per_mol": 96.0, "delta_g_a_to_b_kj_per_mol": 93.6, "b_at_equilibrium": "<1"}
{"tautomer_a": "C#Cc1ccc(C(N)C(=O)OC)c(B(O)O)c1", "tautomer_b": "C#Cc1ccc(C(=N)C(O)OC)c(B(O)O)c1", "delta_h_a_to_b_kj_per_mol": 110.1, "delta_g_a_to_b_kj_per_mol": 108.5, "b_at_equilibrium": "<1"}
{"tautomer_a": "NC(=O)C=CC=CCc1ccccc1", "tautomer_b": "N=C(O)CC=CC=Cc1ccccc1", "delta_h_a_to_b_kj_per_mol": 40.5, "delta_g_a_to_b_kj_per_mol": 44.2, "b_at_equilibrium": "<1"}
{"tautomer_a": "NC(=O)C=CC=CCc1ccccc1", "tautomer_b": "N=C(O)C=CC=CCc1ccccc1", "delta_h_a_to_b_kj_per_mol": 46.6, "delta_g_a_to_b_kj_per_mol": 51.2, "b_at_equilibrium": "<1"}
{"tautomer_a": "NC(=O)C=CC=CCc1ccccc1", "tautomer_b": "NC(=O)CC=CC=Cc1ccccc1", "delta_h_a_to_b_kj_per_mol": -6.5, "delta_g_a_to_b_kj_per_mol": -5.0, "b_at_equilibrium": 88}
{"tautomer_a": "NC(=O)C=CC=CCc1ccccc1", "tautomer_b": "NC(O)=CC=CC=Cc1ccccc1", "delta_h_a_to_b_kj_per_mol": 66.0, "delta_g_a_to_b_kj_per_mol": 68.0, "b_at_equilibrium": "<1"}
{"tautomer_a": "c1n[nH]c2c1SCCCCC2", "tautomer_b": "c1[nH]nc2c1SCCCCC2", "delta_h_a_to_b_kj_per_mol": 9.8, "delta_g_a_to_b_kj_per_mol": 9.4, "b_at_equilibrium": 2}
{"tautomer_a": "Cc1ccc2cc(N)oc2c1", "tautomer_b": "Cc1ccc2c(c1)OC(=N)C2", "delta_h_a_to_b_kj_per_mol": 0.0, "delta_g_a_to_b_kj_per_mol": 0.3, "b_at_equilibrium": 47}
{"tautomer_a": "Cc1ccc(C(C=O)C=CN)cc1", "tautomer_b": "Cc1ccc(C(C=CN)=CO)cc1", "delta_h_a_to_b_kj_per_mol": 4.5, "delta_g_a_to_b_kj_per_mol": 6.3, "b_at_equilibrium": 7}
{"tautomer_a": "Cc1ccc(C(C=O)C=CN)cc1", "tautomer_b": "Cc1ccc(C(C=O)CC=N)cc1", "delta_h_a_to_b_kj_per_mol": -2.6, "delta_g_a_to_b_kj_per_mol": -4.9, "b_at_equilibrium": 88}
{"tautomer_a": "Cc1ccc(C(C=O)C=CN)cc1", "tautomer_b": "Cc1ccc(C(=CO)CC=N)cc1", "delta_h_a_to_b_kj_per_mol": 13.2, "delta_g_a_to_b_kj_per_mol": 14.7, "b_at_equilibrium": "<1"}
{"tautomer_a": "CC(=O)OCOC(=O)CC(N)=O", "tautomer_b": "CC(=O)OCOC(=O)C=C(N)O", "delta_h_a_to_b_kj_per_mol": 29.0, "delta_g_a_to_b_kj_per_mol": 32.6, "b_at_equilibrium": "<1"}
{"tautomer_a": "CC(=O)OCOC(=O)CC(N)=O", "tautomer_b": "C=C(O)OCOC(O)=CC(N)=O", "delta_h_a_to_b_kj_per_mol": 151.5, "delta_g_a_to_b_kj_per_mol": 156.8, "b_at_equilibrium": "<1"}
{"tautomer_a": "CC(=O)OCOC(=O)CC(N)=O", "tautomer_b": "C=C(O)OCOC(=O)CC(=N)O", "delta_h_a_to_b_kj_per_mol": 165.7, "delta_g_a_to_b_kj_per_mol": 169.2, "b_at_equilibrium": "<1"}
{"tautomer_a": "O=P(O)(O)OC=CS", "tautomer_b": "O=P(O)(O)OCC=S", "delta_h_a_to_b_kj_per_mol": 5.0, "delta_g_a_to_b_kj_per_mol": 11.4, "b_at_equilibrium": 1}
{"tautomer_a": "CS(=O)C(=O)CCC(=O)Br", "tautomer_b": "CS(=O)C(O)=CCC(=O)Br", "delta_h_a_to_b_kj_per_mol": 38.5, "delta_g_a_to_b_kj_per_mol": 41.0, "b_at_equilibrium": "<1"}
{"tautomer_a": "CS(=O)C(=O)CCC(=O)Br", "tautomer_b": "CS(=O)C(=O)CC=C(O)Br", "delta_h_a_to_b_kj_per_mol": 56.8, "delta_g_a_to_b_kj_per_mol": 60.7, "b_at_equilibrium": "<1"}
{"tautomer_a": "CS(=O)C(=O)CCC(=O)Br", "tautomer_b": "CS(=O)C(O)=CC=C(O)Br", "delta_h_a_to_b_kj_per_mol": 94.2, "delta_g_a_to_b_kj_per_mol": 92.4, "b_at_equilibrium": "<1"}
{"tautomer_a": "CNS(=O)(=O)c1cccc(S)c1", "tautomer_b": "CNS(=O)(=O)C1=CC=CC(=S)C1", "delta_h_a_to_b_kj_per_mol": 101.1, "delta_g_a_to_b_kj_per_mol": 100.5, "b_at_equilibrium": "<1"}
{"tautomer_a": "CC(=O)Nc1c(S)cccc1C(C)=O", "tautomer_b": "C=C(O)c1cccc(S)c1NC(C)=O", "delta_h_a_to_b_kj_per_mol": 56.4, "delta_g_a_to_b_kj_per_mol": 56.4, "b_at_equilibrium": "<1"}
{"tautomer_a": "CC(=O)Nc1c(S)cccc1C(C)=O", "tautomer_b": "CC(=O)N=C1C(=S)CC=CC1=C(C)O", "delta_h_a_to_b_kj_per_mol": 154.4, "delta_g_a_to_b_kj_per_mol": 151.6, "b_at_equilibrium": "<1"}
{"tautomer_a": "CC(=O)Nc1c(S)cccc1C(C)=O", "tautomer_b": "C=C(O)N=C1C(S)=CCC=C1C(C)=O", "delta_h_a_to_b_kj_per_mol": 224.0, "delta_g_a_to_b_kj_per_mol": 222.7, "b_at_equilibrium": "<1"}
{"tautomer_a": "CC(=O)Nc1c(S)cccc1C(C)=O", "tautomer_b": "CC(=O)C1=CC=CC(=S)C1N=C(C)O", "delta_h_a_to_b_kj_per_mol": 160.5, "delta_g_a_to_b_kj_per_mol": 162.2, "b_at_equilibrium": "<1"}
{"tautomer_a": "COCC(=O)N(C)COC(C)=O", "tautomer_b": "C=C(O)OCN(C)C(O)=COC", "delta_h_a_to_b_kj_per_mol": 194.3, "delta_g_a_to_b_kj_per_mol": 198.4, "b_at_equilibrium": "<1"}
{"tautomer_a": "COCC(=O)N(C)COC(C)=O", "tautomer_b": "C=C(O)OCN(C)C(=O)COC", "delta_h_a_to_b_kj_per_mol": 104.3, "delta_g_a_to_b_kj_per_mol": 110.7, "b_at_equilibrium": "<1"}
{"tautomer_a": "COCC(=O)N(C)COC(C)=O", "tautomer_b": "COC=C(O)N(C)COC(C)=O", "delta_h_a_to_b_kj_per_mol": 83.8, "delta_g_a_to_b_kj_per_mol": 86.3, "b_at_equilibrium": "<1"}